# Enthalpies of isomers, calculated (gas phase, 298.15 K, ±1.4 kJ/mol)

## C14H17BFN3O4S

| isomer | relative enthalpy (kJ/mol) |
| --- | --- |
| Nc1cc(/C=N\c2cncs2)ccc1O[C@@H](F)COCCB(O)O | 33.7 |
| Nc1cc(/C=N/c2cncs2)ccc1O[C@@H](F)COCCB(O)O | 0.0 |

## C14H15ClF2N2O3S2

| isomer | relative enthalpy (kJ/mol) |
| --- | --- |
| COc1ncc(S(=O)(=O)[C@@]2(F)SCCCCC[C@H]2Cl)c(F)c1C#N | 4.3 |
| COc1ncc(S(=O)(=O)[C@@]2(F)SCCCCC[C@@H]2Cl)c(F)c1C#N | 0.0 |